Geometry of O=C(/C=C/c1ccco1)OCCl, C8H7ClO3 (computed, gas phase, Å, at the energy minimum)

19
O=C(/C=C/c1ccco1)OCCl C8H7ClO3
C -1.120 1.588 -0.586
H -2.606 3.548 -0.826
C -0.595 0.282 -0.172
O -2.457 1.496 -0.853
C 1.424 -3.166 1.082
C 2.625 -1.301 0.965
C -3.061 2.682 -1.290
H 3.529 -3.256 1.617
O 0.593 -2.180 0.662
Cl -2.889 2.880 -3.050
H -1.272 -0.558 -0.151
H 1.325 1.055 0.123
O -0.501 2.616 -0.677
H 3.425 -0.584 1.002
C 2.679 -2.690 1.284
C 0.699 0.173 0.167
H 0.981 -4.139 1.187
C 1.338 -1.039 0.592
H -4.118 2.592 -1.077

Rotational constants (GHz): 3.091, 0.265, 0.256